Geometry, computed (gas phase, Å, at the energy minimum):

38
C12H16N4O6
O 2.9835 -1.2858 -2.0056
H 0.9969 0.9820 0.7622
N 3.5679 1.9463 -2.4246
O -0.4791 -1.1950 1.1297
H 0.8466 -2.2902 -1.2865
C 1.1497 -1.5345 -0.5659
N -1.3833 0.8014 2.6431
H -3.5930 -1.4434 0.1061
H 1.4621 -1.6930 1.5863
H -3.2318 2.9925 1.1433
C -1.9710 1.2159 1.4666
H 0.2237 1.8535 -0.5828
C -2.8440 -2.2089 -0.1217
C -2.6502 2.3725 1.8024
C -0.9704 -0.6600 -0.0859
O 3.4395 -1.3332 0.1903
C -1.8789 0.5624 0.1708
O -2.5050 0.9815 -0.7868
H -1.4044 1.5943 4.6168
O 1.3123 1.9038 -2.8009
H 0.4892 -3.0109 0.8922
C 0.7126 -1.9470 0.8401
C 0.8797 1.0258 -0.3193
H -2.5250 -2.6725 0.8084
N -1.6719 -1.6891 -0.8239
H -3.3081 -2.9717 -0.7414
H 3.9348 -1.1247 -2.0355
C -1.7273 1.6885 3.5946
C 0.3042 -0.2774 -0.8619
C 2.2631 1.7451 -2.0789
H -0.8368 -0.0408 2.7190
N -2.4921 2.6595 3.1225
H -1.9644 -1.2770 -1.7022
H 3.7083 2.4873 -3.2576
H 0.1018 -0.1667 -1.9245
C 2.6391 -1.3637 -0.7073
O 2.1970 1.2992 -0.8046
H 4.2250 2.0739 -1.6768
SMILES: CN[C@@]1(C(=O)c2cnc[nH]2)OC[C@H](C(=O)O)[C@@H]1COC(N)=O

26
C8H10N2O4S2
H -0.0944 3.1834 -1.6010
O -1.5966 -1.4846 -2.1295
S -1.0052 0.3047 0.1612
H -2.0353 -4.5478 -1.6571
O -0.5346 -1.6881 1.8767
S 1.5182 1.2231 1.5032
O 2.0356 -0.1008 1.3354
C -0.2703 1.1317 1.5788
C -1.3798 -3.8720 -2.2048
H 1.4867 1.5152 -0.8269
C -1.3536 -2.5262 -1.5444
C -0.8265 -1.3429 0.6469
H -1.7178 -3.7600 -3.2295
N -0.5248 -3.2012 1.8596
C 0.2759 3.8605 -0.8417
H 1.5912 4.1750 0.7683
C -1.0079 -2.4659 -0.1267
H -0.1461 4.8540 -0.8102
H -0.6544 2.1490 1.5942
N -0.7981 -3.5404 0.7040
H -0.3816 -4.3091 -2.1844
H 2.9310 2.1591 -0.0189
C 1.8398 2.1281 0.0005
C 1.2289 3.4898 0.0126
H -0.4995 0.6325 2.5181
O 1.9193 2.0330 2.6156
SMILES: C=CCS(=O)(=O)CSc1onnc1C(C)=O

21
C9H7F3O2
H -0.5431 1.3164 -2.6103
C -1.8909 0.1794 1.6423
C 1.4506 -0.7425 -1.8670
H -0.3868 -0.4291 3.0445
C 0.1659 0.2680 -0.1908
C -0.5923 -0.1449 2.0210
H -2.6894 0.1367 2.3685
C 1.8649 -0.4451 1.5486
O 1.2129 0.3571 -1.1211
C -2.1525 0.5768 0.3418
H 1.9809 -0.2505 2.6123
F 0.4063 -1.0797 -2.6247
O -2.5324 1.3683 -2.3419
H 2.5990 0.1433 1.0037
F 1.7500 -1.8094 -1.1273
H -3.1442 0.8601 0.0197
F 2.4728 -0.4757 -2.6556
C -1.4080 1.1379 -1.9588
C 0.4682 -0.1071 1.1159
C -1.1178 0.6362 -0.5905
H 2.0858 -1.4963 1.3698
SMILES: Cc1cccc(C=O)c1OC(F)(F)F

24
C9H8ClN5O
H -1.7907 0.4018 0.3176
H 0.1788 0.9895 -0.1417
N -1.5058 1.2743 -3.0820
Cl -0.7908 -3.0379 1.0618
H -0.5594 -2.6069 -1.6226
N -0.8425 -0.8159 -3.4554
C -1.6731 -0.4830 0.9385
C -1.1262 -1.6233 0.1254
C 2.1257 1.3448 0.7038
C 0.3682 0.2683 1.8883
H 3.9377 1.5650 1.8387
N 2.4860 0.6274 2.9591
C 0.8166 0.8701 0.7217
C 2.9181 1.2044 1.8310
C 1.2400 0.1697 2.9757
O -0.8872 -0.2264 2.0889
H 0.8891 -0.3010 3.8852
C -1.0997 -0.6133 -2.1634
H -1.0229 0.5862 -4.9375
N -1.5074 0.6625 -1.9275
H -2.6472 -0.7726 1.3294
N -1.1112 0.3744 -3.9579
H 2.5195 1.8224 -0.1817
C -0.9155 -1.6805 -1.1952
SMILES: Cl/C(=C/c1nn[nH]n1)COc1cccnc1